# Calculated geometry and vibrations (gas phase, Å, at the energy minimum)

## F[C@@H]1C(Cl)(Cl)[C@@]1(SC(F)(F)C(F)(F)F)C(F)(F)F, C6HCl2F9S

Vibrational wavenumbers, cm⁻¹: 35, 47, 55, 77, 85, 115, 133, 144, 173, 186, 202, 225, 231, 260, 274, 302, 323, 345, 367, 384, 412, 444, 455, 537, 556, 561, 576, 596, 605, 644, 690, 746, 763, 863, 947, 978, 981, 1033, 1127, 1143, 1154, 1195, 1229, 1231, 1249, 1267, 1269, 1307, 1366, 1435, 3201
Zero-point energy: 2.140 eV
Entropy at 298.15 K (vibrations below 60 cm^-1 counted as 60): 563.4 J/(mol K)
Rotational constants (GHz): 0.537, 0.246, 0.203

19
C6HCl2F9S
F -2.38 1.88 2.07
F 1.36 -2.47 -1.15
Cl -0.18 1.67 -2.76
F 1.55 1.46 -0.36
C 0.13 -0.46 -0.93
C 0.62 0.22 -2.23
H 2.36 -0.30 -0.97
C -0.79 0.22 1.59
C -1.10 1.57 2.28
C 0.16 -1.98 -0.85
F -0.14 -2.39 0.38
F -0.73 -2.51 -1.69
F -1.48 -0.72 2.24
C 1.45 0.29 -1.00
S -1.28 0.29 -0.17
F 0.52 -0.03 1.75
F -0.34 2.54 1.79
F -0.89 1.47 3.58
Cl 1.16 -0.76 -3.56

## c1nc2c(c(Nc3ccc4c(c3)CCCC4)n1)OCC2, C16H17N3O

Vibrational wavenumbers, cm⁻¹: 20, 27, 73, 84, 104, 120, 150, 162, 217, 228, 248, 301, 310, 345, 384, 424, 439, 452, 478, 536, 542, 545, 560, 582, 602, 612, 632, 706, 713, 742, 758, 776, 806, 812, 838, 850, 883, 887, 905, 932, 939, 959, 961, 965, 966, 999, 1013, 1075, 1079, 1089, 1107, 1150, 1159, 1165, 1184, 1190, 1208, 1229, 1245, 1252, 1268, 1270, 1279, 1285, 1314, 1323, 1350, 1354, 1370, 1375, 1382, 1392, 1396, 1444, 1477, 1481, 1487, 1490, 1496, 1506, 1509, 1528, 1533, 1565, 1626, 1641, 1662, 1677, 3013, 3017, 3024, 3030, 3063, 3066, 3069, 3074, 3084, 3086, 3123, 3149, 3160, 3177, 3192, 3234, 3614
Zero-point energy: 8.392 eV
Entropy at 298.15 K (vibrations below 60 cm^-1 counted as 60): 533.1 J/(mol K)
Rotational constants (GHz): 1.011, 0.151, 0.133

37
C16H17N3O
C 0.92 -0.52 -4.41
H -0.56 2.11 6.01
C -1.00 0.75 4.41
C -0.61 0.56 2.07
C -1.93 2.90 4.48
C -1.42 1.79 5.41
H 0.53 -3.11 -2.06
C 2.07 -2.50 -3.42
H -2.19 1.44 6.09
C 1.19 -2.02 -4.56
H 1.83 0.03 -4.67
H 2.37 -3.54 -3.57
C -1.01 1.32 3.17
N -0.63 -0.52 4.64
H 0.03 -2.19 3.65
O -1.40 2.62 3.14
C -0.09 1.10 -2.78
N -0.24 -0.70 2.27
C 1.33 -2.36 -2.10
C 0.71 -0.99 -1.92
H -0.26 1.77 -3.62
H -0.95 2.10 0.84
H 1.66 -2.21 -5.53
H 0.51 -1.25 0.20
N -0.62 1.15 0.84
C 0.50 -0.14 -3.01
C 0.34 -0.59 -0.63
H 2.99 -1.91 -3.40
C -0.45 1.50 -1.51
H -3.01 2.89 4.40
C -0.27 -1.16 3.53
H 0.16 -0.20 -5.12
H -0.91 2.47 -1.36
H -1.59 3.90 4.75
H 1.99 -2.57 -1.26
C -0.24 0.66 -0.42
H 0.25 -2.57 -4.55

## Cc1cc2cncc(C#N)c2cc1/C=N\O, C12H9N3O

Vibrational wavenumbers, cm⁻¹: 29, 71, 94, 108, 142, 174, 203, 230, 268, 290, 300, 375, 386, 420, 441, 454, 478, 510, 529, 584, 599, 601, 651, 696, 717, 737, 785, 842, 880, 901, 921, 928, 940, 958, 977, 1024, 1039, 1064, 1126, 1151, 1219, 1245, 1277, 1305, 1339, 1359, 1383, 1391, 1418, 1423, 1443, 1482, 1496, 1504, 1527, 1615, 1617, 1673, 1686, 2278, 3040, 3104, 3135, 3154, 3172, 3191, 3198, 3233, 3836
Zero-point energy: 5.106 eV
Entropy at 298.15 K (vibrations below 60 cm^-1 counted as 60): 479.5 J/(mol K)
Rotational constants (GHz): 0.756, 0.454, 0.288

25
C12H9N3O
N -2.35 -0.32 -3.67
C 0.48 -1.11 0.39
H 0.72 1.78 2.17
C 0.93 -2.51 0.49
H 2.66 -1.11 2.21
H 1.10 -2.91 1.48
C 1.73 -0.68 2.58
H -2.58 2.94 -2.47
N 1.17 -3.37 -0.42
C -0.38 1.56 0.34
C 0.86 -0.21 1.44
N -1.59 3.38 -0.70
C -0.76 0.67 -0.69
H 1.25 -3.64 -2.25
C -1.96 2.53 -1.68
H 1.97 0.16 3.23
H 1.22 -1.43 3.18
H -0.60 -1.34 -1.44
H -0.54 3.60 1.04
C 0.43 1.09 1.39
C -0.83 2.90 0.26
O 0.99 -2.89 -1.71
C -0.31 -0.66 -0.65
C -2.01 0.37 -2.80
C -1.58 1.20 -1.72

## O=C(Nc1cccs1)N(c1ncc(S)c2c(Br)n[nH]c12)C(F)F, C12H8BrF2N5OS2

Vibrational wavenumbers, cm⁻¹: 17, 32, 42, 51, 68, 81, 94, 110, 122, 150, 154, 173, 207, 220, 240, 249, 273, 288, 297, 344, 357, 366, 387, 484, 492, 498, 525, 545, 571, 583, 587, 607, 617, 636, 667, 679, 686, 699, 725, 749, 752, 772, 788, 809, 833, 871, 886, 907, 954, 964, 1003, 1038, 1063, 1070, 1099, 1115, 1169, 1178, 1202, 1239, 1265, 1287, 1307, 1330, 1341, 1355, 1378, 1387, 1392, 1436, 1456, 1476, 1493, 1520, 1555, 1603, 1627, 1633, 1756, 2698, 3184, 3200, 3209, 3226, 3255, 3452, 3662
Zero-point energy: 5.447 eV
Entropy at 298.15 K (vibrations below 60 cm^-1 counted as 60): 630.0 J/(mol K)
Rotational constants (GHz): 0.366, 0.087, 0.075

31
C12H8BrF2N5OS2
H -0.84 -3.25 -1.84
H -0.42 -1.33 -0.18
C -0.16 2.37 0.38
N 0.78 3.31 0.64
C -0.24 0.98 0.61
S 2.24 -3.84 -0.05
C 0.83 -2.96 -0.51
H 0.22 -5.57 -2.48
N 0.50 -1.71 0.01
H 2.47 -5.98 -1.19
C 1.46 0.80 2.39
C -0.78 4.38 -0.32
Br -1.67 5.85 -1.03
H -3.12 0.31 -0.76
N 0.42 4.53 0.22
H 1.67 3.18 1.10
C 1.82 -5.12 -1.11
C -1.22 3.03 -0.26
F 2.48 1.64 2.02
N -1.29 0.32 0.20
C -2.34 2.30 -0.69
S -3.69 3.09 -1.49
C 0.65 -4.89 -1.77
H 1.89 0.01 2.99
N 0.80 0.25 1.26
C -2.30 0.95 -0.44
F 0.61 1.55 3.10
H -4.40 1.96 -1.64
C 0.08 -3.64 -1.43
O 2.29 -1.46 1.38
C 1.26 -1.04 0.89

## CC[C@@H]1CCC[C@@H](C(F)(F)F)O1, C8H13F3O

Vibrational wavenumbers, cm⁻¹: 49, 75, 99, 130, 190, 210, 241, 254, 291, 325, 366, 399, 471, 488, 504, 540, 587, 599, 746, 770, 800, 850, 881, 900, 912, 963, 994, 1029, 1060, 1082, 1108, 1128, 1158, 1176, 1187, 1205, 1227, 1247, 1284, 1305, 1322, 1335, 1358, 1375, 1385, 1395, 1404, 1418, 1430, 1433, 1478, 1486, 1492, 1505, 1510, 1517, 3012, 3030, 3038, 3042, 3051, 3057, 3078, 3080, 3089, 3099, 3110, 3114, 3135
Zero-point energy: 5.679 eV
Entropy at 298.15 K (vibrations below 60 cm^-1 counted as 60): 442.1 J/(mol K)
Rotational constants (GHz): 1.308, 0.763, 0.572

25
C8H13F3O
C 0.33 0.30 1.62
F -0.69 1.98 -1.42
O -0.29 -0.82 -0.45
H 1.06 0.75 -0.35
H 2.75 -0.64 0.83
C 1.94 -1.10 0.26
H 1.63 -1.99 0.81
H -0.64 2.12 1.03
F -0.96 0.37 -2.82
H 1.64 -1.96 -1.70
H 1.15 0.82 2.11
C 0.78 -0.14 0.23
H 2.75 -0.60 -1.68
C -1.50 -0.12 -0.57
H 3.27 -2.16 -1.08
H -2.22 -0.85 -0.93
H -1.27 1.44 2.52
C 2.43 -1.48 -1.13
H -2.85 1.12 0.56
C -2.00 0.47 0.75
H -2.36 -0.37 1.35
F -2.68 1.36 -1.97
C -1.44 0.91 -1.70
C -0.90 1.19 1.53
H 0.10 -0.60 2.20

## C=Cc1ccc(C(=O)O)o1, C7H6O3

Vibrational wavenumbers, cm⁻¹: 67, 122, 125, 142, 234, 283, 401, 470, 529, 540, 578, 627, 664, 721, 745, 776, 820, 891, 943, 968, 978, 1008, 1033, 1053, 1144, 1207, 1275, 1294, 1320, 1388, 1420, 1444, 1552, 1609, 1689, 1811, 3164, 3189, 3262, 3263, 3279, 3786
Zero-point energy: 3.212 eV
Entropy at 298.15 K (vibrations below 60 cm^-1 counted as 60): 388.0 J/(mol K)
Rotational constants (GHz): 3.040, 0.879, 0.682

16
C7H6O3
H -2.37 0.43 1.29
C -1.39 1.35 -1.35
C -0.40 -0.63 1.57
H -1.19 2.23 -3.25
C 1.96 -1.32 0.79
H -2.39 1.73 -1.19
C -0.86 0.54 -0.28
C -1.39 0.17 0.92
C -0.73 1.62 -2.49
H 0.26 1.24 -2.66
O 2.82 -1.27 -0.06
C 0.66 -0.67 0.71
O 2.10 -1.98 1.95
H 2.98 -2.38 1.93
H -0.45 -1.10 2.53
O 0.39 0.04 -0.42